Calculated enthalpies of isomers (gas phase, 298.15 K):

C13H17ClO2Si (±0.012 eV):

isomer: ΔH relative to the lowest isomer listed (eV)
C[Si](C)(C)/C=C\C(=O)OCc1ccc(Cl)cc1: 0.024
C[Si](C)(C)/C=C/C(=O)OCc1ccc(Cl)cc1: 0.000

C8H11NO3 (±0.01 eV):

O=C(CC1CC1)O/N=C\[C@H]1CO1: 0.036
O=C(CC1CC1)O/N=C/[C@H]1CO1: 0.000

C9H15P (±0.009 eV):

C=C/C(=C\P(C)C)C1CC1: 0.000
C=C/C(=C/P(C)C)C1CC1: 0.022

C6H13NO3S (±0.02 eV):

CS(=O)(=O)CCCCC(N)=O: 0.000
C[C@]1(S(N)(=O)=O)CCCCO1: 0.598
CS(=O)(=O)[C@H]1CCNCCO1: 1.489
CS(=O)(=O)C[C@H](CN)CC=O: 1.031
CN(C)CC(=O)OC[S@](C)=O: 1.755
CS(=O)(=O)[C@](N)(O)CC1CC1: 1.422

C9H11Cl (±0.009 eV):

C#CC/C=C/[C@H]1C[C@H]1CCl: 0.003
C#CC/C=C\[C@H]1C[C@@H]1CCl: 0.030
C#CC/C=C/[C@H]1C[C@@H]1CCl: 0.000
C#CC/C=C\[C@H]1C[C@H]1CCl: 0.061

C7H13ClO (±0.008 eV):

CO[C@H]1CCC[C@H](Cl)C1: 0.000
CO[C@H]1CCC[C@@H](Cl)C1: 0.021

C12H19FN4O3 (±0.013 eV):

CN[C@]12CCC[C@]1([C@H](O)OCc1c[nH]cn1)O[C@H](F)N2: 0.952
CN[C@]12CCC[C@@]1([C@H](O)OCc1c[nH]cn1)O[C@H](F)N2: 0.000
CN[C@]12CCC[C@]1([C@@H](O)OCc1c[nH]cn1)O[C@@H](F)N2: 0.976

C11H20F2N2O3S (±0.013 eV):

CS(=O)(=O)[C@]12CCC[C@]1(CN)[C@H](C(F)F)NC[C@H]2O: 0.602
CS(=O)(=O)[C@]12CCC[C@]1(CN)[C@@H](C(F)F)NC[C@H]2O: 0.374
CS(=O)(=O)[C@]12CCC[C@@]1(CN)[C@H](C(F)F)NC[C@H]2O: 0.000
CS(=O)(=O)[C@]12CCC[C@]1(CN)[C@H](C(F)F)NC[C@@H]2O: 0.569